Proton affinities (computed, isolated molecules, 298.15 K, from a machine-learned potential, ±0.02 eV)

NCCSCCN

| ion formed | atom | proton affinity (eV) |
| --- | --- | --- |
| NCCSCC[NH3+] | N | 10.256 |

C=CC1CCN(CO)C1

| ion formed | atom | proton affinity (eV) |
| --- | --- | --- |
| C=CC1CC[NH+](CO)C1 | N | 9.907 |

CC(=C=O)Cc1ccccc1

| ion formed | atom | proton affinity (eV) |
| --- | --- | --- |
| CC(=C=[OH+])Cc1ccccc1 | O | 7.649 |